**Bond lengths and angles, calculated (isolated molecules, atoms numbered as in the SMILES, hydrogens last)**

C=CN1C[C@H](S)CC1=O:

bond: length (Å)
C1=C2: 1.335
C2-N3: 1.389
N3-C4: 1.450
C4-C5: 1.532
C5-S6: 1.804
C5-C7: 1.525
C7-C8: 1.517
C8=O9: 1.210
C8-N3: 1.380
C1-H10: 1.078
C1-H11: 1.080
C2-H12: 1.080
C4-H13: 1.094
C4-H14: 1.089
C5-H15: 1.091
S6-H16: 1.339
C7-H17: 1.092
C7-H18: 1.086

angle: value (degrees)
C1-C2-N3: 124.4
C2-N3-C4: 123.9
C2-N3-C8: 122.3
C4-N3-C8: 113.4
N3-C4-C5: 102.7
C4-C5-S6: 114.5
C4-C5-C7: 103.8
S6-C5-C7: 116.7
C5-C7-C8: 103.7
C7-C8-O9: 127.5
C7-C8-N3: 107.2
O9-C8-N3: 125.3

Brc1ccc(Br)cc1:

bond: length (Å)
Br1-C2: 1.887
C2:C3: 1.388
C3:C4: 1.390
C4:C5: 1.388
C5-Br6: 1.887
C5:C7: 1.388
C7:C8: 1.390
C8:C2: 1.388
C3-H9: 1.080
C4-H10: 1.080
C7-H11: 1.080
C8-H12: 1.080

angle: value (degrees)
Br1-C2-C3: 119.4
Br1-C2-C8: 119.4
C3-C2-C8: 121.2
C2-C3-C4: 119.4
C3-C4-C5: 119.4
C4-C5-Br6: 119.4
C4-C5-C7: 121.2
Br6-C5-C7: 119.4
C5-C7-C8: 119.4
C7-C8-C2: 119.4

C#CC[C@H](C=C)C[C@H](F)C=C:

bond: length (Å)
C1#C2: 1.206
C2-C3: 1.462
C3-C4: 1.541
C4-C5: 1.499
C5=C6: 1.332
C4-C7: 1.531
C7-C8: 1.515
C8-F9: 1.404
C8-C10: 1.491
C10=C11: 1.331
C1-H12: 1.062
C3-H13: 1.090
C3-H14: 1.091
C4-H15: 1.091
C5-H16: 1.086
C6-H17: 1.082
C6-H18: 1.080
C7-H19: 1.092
C7-H20: 1.092
C8-H21: 1.091
C10-H22: 1.084
C11-H23: 1.082
C11-H24: 1.080

angle: value (degrees)
C1-C2-C3: 178.1
C2-C3-C4: 113.0
C3-C4-C5: 110.7
C3-C4-C7: 112.3
C5-C4-C7: 109.8
C4-C5-C6: 124.2
C4-C7-C8: 114.1
C7-C8-F9: 108.2
C7-C8-C10: 112.6
F9-C8-C10: 108.5
C8-C10-C11: 123.1

COC(=O)C/N=C/[N+](=O)[O-]:

bond: length (Å)
C1-O2: 1.436
O2-C3: 1.334
C3=O4: 1.201
C3-C5: 1.519
C5-N6: 1.450
N6=C7: 1.249
C7-N8: 1.486
N8=O9: 1.212
N8-O10: 1.227
C1-H11: 1.086
C1-H12: 1.086
C1-H13: 1.083
C5-H14: 1.085
C5-H15: 1.093
C7-H16: 1.085

angle: value (degrees)
C1-O2-C3: 114.4
O2-C3-O4: 124.8
O2-C3-C5: 110.3
O4-C3-C5: 124.9
C3-C5-N6: 111.7
C5-N6-C7: 116.8
N6-C7-N8: 118.5
C7-N8-O9: 119.5
C7-N8-O10: 113.9
O9-N8-O10: 126.6

COC(=O)C/N=C\[N+](=O)[O-]:

bond: length (Å)
C1-O2: 1.436
O2-C3: 1.334
C3=O4: 1.201
C3-C5: 1.517
C5-N6: 1.446
N6=C7: 1.249
C7-N8: 1.497
N8=O9: 1.221
N8-O10: 1.218
C1-H11: 1.086
C1-H12: 1.086
C1-H13: 1.083
C5-H14: 1.087
C5-H15: 1.088
C7-H16: 1.082

angle: value (degrees)
C1-O2-C3: 114.3
O2-C3-O4: 124.8
O2-C3-C5: 109.8
O4-C3-C5: 125.5
C3-C5-N6: 112.1
C5-N6-C7: 123.9
N6-C7-N8: 127.1
C7-N8-O9: 118.8
C7-N8-O10: 115.0
O9-N8-O10: 126.2

c1cc2c(nn1)CC[C@H]1CCCC[C@H]21:

bond: length (Å)
C1:C2: 1.397
C2:C3: 1.376
C3:C4: 1.406
C4:N5: 1.328
N5:N6: 1.338
C4-C7: 1.494
C7-C8: 1.537
C8-C9: 1.544
C9-C10: 1.526
C10-C11: 1.523
C11-C12: 1.524
C12-C13: 1.524
C13-C14: 1.524
N6:C1: 1.327
C14-C9: 1.541
C14-C3: 1.503
C1-H15: 1.081
C2-H16: 1.081
C7-H17: 1.087
C7-H18: 1.094
C8-H19: 1.091
C8-H20: 1.090
C9-H21: 1.096
C10-H22: 1.092
C10-H23: 1.096
C11-H24: 1.094
C11-H25: 1.091
C12-H26: 1.094
C12-H27: 1.091
C13-H28: 1.092
C13-H29: 1.095
C14-H30: 1.099

angle: value (degrees)
C2-C1-N6: 124.1
C1-C2-C3: 117.3
C2-C3-C4: 116.2
C2-C3-C14: 126.6
C4-C3-C14: 117.2
C3-C4-N5: 123.9
C3-C4-C7: 117.3
N5-C4-C7: 118.7
C4-N5-N6: 119.5
N5-N6-C1: 119.0
C4-C7-C8: 111.4
C7-C8-C9: 114.1
C8-C9-C10: 111.4
C8-C9-C14: 112.5